# Calculated tautomers (isolated molecules, 298.15 K, from a machine-learned potential, ±0.4 kcal/mol)

| tautomer A | tautomer B | ΔH (A to B) (kcal/mol) | ΔG (A to B) (kcal/mol) |
| --- | --- | --- | --- |
| O=C(O)C1CCCOC1 | OC(O)=C1CCCOC1 | 26.1 | 25.4 |